Computed conformers (gas phase, atoms numbered as in the SMILES, hydrogens last, ±0.4 kJ/mol)

**OB(O)[C@@]12CCSC[C@H]1CC2**

conformer: shape | relative energy (kJ/mol)
1: H12-O1-B2-O3 179°; O1-B2-O3-H13 -3°; O1-B2-C4-C5 33° | 0.00
2: H12-O1-B2-O3 1°; O1-B2-O3-H13 -1°; O1-B2-C4-C5 -146°; B2 on C4 axial; C11 on C4 equatorial; C10 on C9 equatorial | 6.57

**C[C@@H](O)[C@](C#Cc1cnc[nH]1)(CO)c1nnsn1**

1: C1-C2-O3-H23 -165°; C1-C2-C4-C5 58°; C2-C4-C12-O13 -66°; C4-C12-O13-H29 52°; C2-C4-C14-N15 10°; hydrogen bond O3-H···N15 2.05 Å; hydrogen bond O13-H···O3 1.98 Å | 0.00
2: C1-C2-O3-H23 -163°; C1-C2-C4-C5 -46°; C2-C4-C12-O13 -42°; C4-C12-O13-H29 -65°; C2-C4-C14-N15 81°; hydrogen bond O3-H···O13 2.25 Å; hydrogen bond O13-H···N15 2.14 Å | 2.73
3: C1-C2-O3-H23 -162°; C1-C2-C4-C5 -45°; C2-C4-C12-O13 -43°; C4-C12-O13-H29 -67°; C2-C4-C14-N15 -93°; hydrogen bond O3-H···O13 2.27 Å; hydrogen bond O13-H···N18 2.21 Å | 5.99
4: C1-C2-O3-H23 58°; C1-C2-C4-C5 -66°; C2-C4-C12-O13 -179°; C4-C12-O13-H29 -65°; C2-C4-C14-N15 56° | 7.25
5: C1-C2-O3-H23 -162°; C1-C2-C4-C5 -46°; C2-C4-C12-O13 -43°; C4-C12-O13-H29 -67°; C2-C4-C14-N15 -90°; hydrogen bond O3-H···O13 2.29 Å; hydrogen bond O13-H···N18 2.20 Å | 7.44